Acidities (calculated, gas phase, 298.15 K, ±0.5 kcal/mol)

NCC1CC(S)OC1=O:

{"ion_formed": "NCC1CC([S-])OC1=O", "atom": "S", "deprotonation_enthalpy_kcal_per_mol": 336.4}
{"ion_formed": "NC[C-]1CC(S)OC1=O", "atom": "C", "deprotonation_enthalpy_kcal_per_mol": 361.3}
{"ion_formed": "[NH-]CC1CC(S)OC1=O", "atom": "N", "deprotonation_enthalpy_kcal_per_mol": 381.6}

C=CCN1C=CNC=C1:

{"ion_formed": "C=CCN1C=C[N-]C=C1", "atom": "N", "deprotonation_enthalpy_kcal_per_mol": 361.4}

CS(=O)(=O)C1(NO)CC1:

{"ion_formed": "[CH2-]S(=O)(=O)C1(NO)CC1", "atom": "C", "deprotonation_enthalpy_kcal_per_mol": 357.3}
{"ion_formed": "CS(=O)(=O)C1(N[O-])CC1", "atom": "O", "deprotonation_enthalpy_kcal_per_mol": 358.9}
{"ion_formed": "CS(=O)(=O)C1([N-]O)CC1", "atom": "N", "deprotonation_enthalpy_kcal_per_mol": 363.1}

COc1c(C)cc(O)cc1C#N:

{"ion_formed": "COc1c(C)cc([O-])cc1C#N", "atom": "O", "deprotonation_enthalpy_kcal_per_mol": 336.9}